Bonds broken and formed (calculated, gas phase, 298.15 K, bond dissociation enthalpies in kJ/mol, from a machine-learned potential, ±2 kJ/mol):

CSCNS(=O)(=O)CO + [H][H] (hydrogen) → C (methane) + O=S(=O)(CO)NCS; broken C-S in CSCNS(=O)(=O)CO 317.5, H-H in [H][H] (hydrogen) 435.4; formed C-H in C (methane) 438.0, S-H in O=S(=O)(CO)NCS 369.9; ΔH 752.9 - 807.9 = -55.0 kJ/mol